Computed isomers of C10H9Cl2N (gas phase, 298.15 K, ±0.02 eV)

isomer	enthalpy above the lowest of these (eV)
ClC/N=C/C=C/c1ccc(Cl)cc1	0.900
N#CCC[C@@H](Cl)c1ccc(Cl)cc1	0.023
N#CC[C@@H](Cl)Cc1ccc(Cl)cc1	0.015
N#Cc1ccc([C@@H](Cl)CCCl)cc1	0.000